**Calculated geometry and vibrations of C[C@H]1C[C@H](NC(=O)[C@H]2CCCOC2)N(C(=O)C(N)=O)C1, C13H21N3O4 (isolated molecules, Å, at the energy minimum)**

41
C[C@H]1C[C@H](NC(=O)[C@H]2CCCOC2)N(C(=O)C(N)=O)C1 C13H21N3O4
O -2.2906 -1.1751 -0.8502
H 1.6843 1.7272 -3.0710
N 0.3140 0.6261 1.8577
O 1.5795 -0.1271 -2.2906
C -1.2347 -1.0973 2.0325
H 1.8666 -0.3192 2.9275
H -0.6829 -3.2978 3.7514
C -1.0296 -0.3686 -3.4922
H 0.4982 0.2021 3.9052
C 1.0030 -1.4081 -2.5000
H -1.7663 -1.8753 1.4930
H 0.6079 -0.1090 -0.5050
H -1.5527 0.7313 0.8692
H -0.6002 1.6520 -4.1366
H 1.3112 -1.7912 -3.4803
H -1.9076 -0.6672 2.7788
C -0.3352 0.9784 -3.3199
C -0.7715 0.0103 1.0928
H 1.4166 -2.0569 -1.7301
H -0.9077 -2.3568 -2.6731
N -0.2355 -0.5361 -0.1448
H 1.5259 0.4293 -4.2707
H 1.1245 4.2985 1.8015
H -0.8102 -0.7730 -4.4842
H 0.8021 -2.6344 4.4297
C -0.1497 -2.3730 3.9673
C 0.7814 -0.2411 2.9471
H 0.3559 4.8142 0.3106
C -1.1016 -1.0128 -1.0797
O 1.4981 2.3533 2.6966
H -0.7341 -1.8078 4.6948
C 0.0553 -1.5593 2.7038
H 0.6265 -2.1439 1.9795
C 0.7252 1.9063 1.8565
C -0.5180 -1.3632 -2.4426
H -2.1105 -0.2712 -3.4053
H -0.6476 1.4516 -2.3886
O -0.3480 2.4456 -0.2635
N 0.5510 4.1108 0.9976
C 0.2343 2.8332 0.7336
C 1.1722 0.7953 -3.2983

Vibrational wavenumbers, cm⁻¹: 20, 33, 57, 65, 77, 81, 107, 129, 145, 176, 199, 220, 232, 238, 270, 288, 320, 336, 358, 374, 389, 410, 430, 444, 472, 479, 508, 531, 561, 602, 640, 659, 668, 678, 705, 788, 825, 830, 847, 866, 887, 890, 898, 904, 938, 948, 958, 986, 1000, 1010, 1043, 1056, 1084, 1091, 1104, 1119, 1136, 1150, 1165, 1178, 1210, 1225, 1230, 1231, 1267, 1272, 1286, 1308, 1315, 1320, 1336, 1338, 1359, 1364, 1366, 1370, 1390, 1397, 1401, 1409, 1420, 1424, 1487, 1492, 1495, 1498, 1501, 1505, 1508, 1512, 1521, 1544, 1593, 1703, 1731, 1772, 2985, 2996, 3029, 3032, 3036, 3041, 3052, 3054, 3063, 3102, 3105, 3105, 3110, 3110, 3116, 3116, 3121, 3149, 3534, 3588, 3736
Zero-point energy: 220.0 kcal/mol
Entropy at 298.15 K (vibrations below 60 cm^-1 counted as 60): 592.1 J/(mol K)
Rotational constants (GHz): 0.440, 0.282, 0.206